## Computed torsional profiles (gas phase, the rest relaxed at each angle, atoms numbered as in the SMILES, hydrogens last, ±0.1 kcal/mol)

### CO/C=C/C(F)F

C1-O2-C3-C4 angle (degrees): energy (kcal/mol)
-150: 2.5
-120: 4.3
-90: 6.4
-60: 5.9
-30: 2.0
0: 0.0
30: 2.0
60: 5.9
90: 6.4
120: 4.3
150: 2.5
180: 2.1

### O=C1C=CC[C@@H](c2cccs2)C1

C5-C6-C7-C8 angle (degrees): energy (kcal/mol)
-150: 0.4
-120: 0.0
-90: 0.3
-60: 1.1
-30: 1.1
0: 0.7
30: 0.7
60: 0.7
90: 0.5
120: 0.3
150: 0.9
180: 1.2

### CCCc1ccncc1

C1-C2-C3-C4 angle (degrees): energy (kcal/mol)
-150: 1.7
-120: 3.5
-90: 1.6
-60: 0.1
-30: 2.5
0: 4.8
30: 2.5
60: 0.1
90: 1.6
120: 3.5
150: 1.7
180: 0.0

### C=C/C=N/N

C1-C2-C3-N4 angle (degrees): energy (kcal/mol)
-150: 1.7
-120: 5.9
-90: 7.5
-60: 5.3
-30: 3.4
0: 3.1
30: 3.4
60: 5.3
90: 7.5
120: 5.9
150: 1.7
180: 0.0